Isomers (computed, gas phase, 298.15 K):

C12H10N2O2 (±0.3 kcal/mol):

| isomer | enthalpy above the lowest of these (kcal/mol) |
| --- | --- |
| N#C/C=C(/c1ccc([N+](=O)[O-])cc1)C1CC1 | 0.0 |
| N#C/C=C(\c1ccc([N+](=O)[O-])cc1)C1CC1 | 0.3 |

C15H20N2O2 (±0.8 kcal/mol):

| isomer | enthalpy above the lowest of these (kcal/mol) |
| --- | --- |
| CO[C@@H]1CCC[C@@H](/C=N/c2cccc(C(N)=O)c2)C1 | 0.0 |
| CC(=O)[C@@H]1CNCc2cc(C[C@@H]3CCCO3)ncc21 | 8.3 |
| c1c[nH]c(CO[C@@]2(Cn3cccc3)CCCCO2)c1 | 20.8 |
| O/N=C/c1ncccc1[C@@H](O)[C@]12CCCCC[C@H]1C2 | 56.1 |

C11H13NO (±0.6 kcal/mol):

| isomer | enthalpy above the lowest of these (kcal/mol) |
| --- | --- |
| CCc1ccc2c(CO)c[nH]c2c1 | 0.0 |
| CCc1c[nH]c2cc(OC)ccc12 | 7.4 |

C15H26N2O2 (±0.3 kcal/mol):

| isomer | enthalpy above the lowest of these (kcal/mol) |
| --- | --- |
| O=C(OCN1CCCCC1)[C@@H]1CCC[C@@H]2CNC[C@@H]21 | 0.0 |
| O=C(OCN1CCCCC1)[C@@H]1CCC[C@@H]2CNC[C@H]21 | 2.9 |
| O=C(OCN1CCCCC1)[C@@H]1CCC[C@H]2CNC[C@H]21 | 3.0 |
| O=C(OCN1CCCCC1)[C@@H]1CCC[C@H]2CNC[C@@H]21 | 4.3 |

C7H14O2S (±0.5 kcal/mol):

| isomer | enthalpy above the lowest of these (kcal/mol) |
| --- | --- |
| CSC(C)(C)COC(C)=O | 0.0 |
| COC(=O)[C@@H](C)CCSC | 5.1 |
| CC(C)/C=C/CS(C)(=O)=O | 25.2 |

C6H10N2O3 (±0.2 kcal/mol):

| isomer | enthalpy above the lowest of these (kcal/mol) |
| --- | --- |
| NC[C@@H]1COC(=O)[C@H]1C(N)=O | 0.0 |
| NC[C@@H]1COC(=O)[C@@H]1C(N)=O | 0.6 |

C15H22F3NO3S (±0.3 kcal/mol):

| isomer | enthalpy above the lowest of these (kcal/mol) |
| --- | --- |
| O=C(OC1(C(F)(F)F)CCCCC1)[C@@H]1NC[C@H]2OCCC[C@@H]2S1 | 0.0 |
| O=C(OC1(C(F)(F)F)CCCCC1)[C@@H]1NC[C@H]2OCCC[C@H]2S1 | 3.8 |
| O=C(OC1(C(F)(F)F)CCCCC1)[C@@H]1NC[C@@H]2OCCC[C@@H]2S1 | 4.6 |
| O=C(OC1(C(F)(F)F)CCCCC1)[C@@H]1NC[C@@H]2OCCC[C@H]2S1 | 6.0 |

C14H15N (±0.7 kcal/mol):

| isomer | enthalpy above the lowest of these (kcal/mol) |
| --- | --- |
| C[C@@H]1C=CCC[C@H]1c1ccc(C#N)cc1 | 0.0 |
| CC(C)C1=C[C@@H](c2ccc(C#N)cc2)C1 | 23.9 |
| C#CC[C@@H]1CCC=C1c1ccc(N)cc1 | 35.0 |